Conformers (computed, gas phase, atoms numbered as in the SMILES, hydrogens last, from a machine-learned potential, ±0.4 kJ/mol)

COC(=O)/C=C\C=C\c1ccco1

conformer: shape | relative energy (kJ/mol)
1: C1-O2-C3-O4 0°; O2-C3-C5-C6 -180°; C5-C6-C7-C8 -180°; C7-C8-C9-C10 -180° | 0.0
2: C1-O2-C3-O4 0°; O2-C3-C5-C6 -180°; C5-C6-C7-C8 180°; C7-C8-C9-C10 0° | 2.2
3: C1-O2-C3-O4 1°; O2-C3-C5-C6 3°; C5-C6-C7-C8 179°; C7-C8-C9-C10 179° | 5.8
4: C1-O2-C3-O4 0°; O2-C3-C5-C6 1°; C5-C6-C7-C8 -179°; C7-C8-C9-C10 -1° | 10.1
5: C1-O2-C3-O4 0°; O2-C3-C5-C6 180°; C5-C6-C7-C8 0°; C7-C8-C9-C10 179° | 20.0

CO/C(CN)=N\CN(C)C

1: C1-O2-C3-C4 -1°; O2-C3-C4-N5 179°; C3-C4-N5-H16 -58°; C3-N6-C7-N8 179°; N6-C7-N8-C9 62° | 0.0
2: C1-O2-C3-C4 -8°; O2-C3-C4-N5 -72°; C3-C4-N5-H16 -180°; C3-N6-C7-N8 -180°; N6-C7-N8-C9 -62° | 2.5
3: C1-O2-C3-C4 -1°; O2-C3-C4-N5 -180°; C3-C4-N5-H16 -57°; C3-N6-C7-N8 176°; N6-C7-N8-C9 -175° | 4.9

CC(=O)c1nc(SCP(C)C)c(Cl)c(S(C)(=O)=O)c1O

1: C1-C2-C4-N5 2°; N5-C6-S7-C8 -3°; C6-S7-C8-P9 -76°; S7-C8-P9-C10 -76°; C12-C14-S15-C16 124°; hydrogen bond O20-H···O3 1.67 Å | 0.0
2: C1-C2-C4-N5 -1°; N5-C6-S7-C8 -1°; C6-S7-C8-P9 -179°; S7-C8-P9-C10 51°; C12-C14-S15-C16 179°; hydrogen bond O20-H···O3 1.65 Å | 3.1
3: C1-C2-C4-N5 0°; N5-C6-S7-C8 0°; C6-S7-C8-P9 -180°; S7-C8-P9-C10 178°; C12-C14-S15-C16 -122°; hydrogen bond O20-H···O3 1.66 Å | 7.0

COc1ccc([C@H]2C=C[C@@H](Cl)C=C2)cc1

1: C1-O2-C3-C4 0°; C5-C6-C7-C8 -63° | 0.0
2: C1-O2-C3-C4 -1°; C5-C6-C7-C8 118° | 0.0